Calculated forces (±9 meV/Å), one bond to hydrogen stretched or pressed. Atoms in the order of the SMILES, hydrogens last

molecule	bond	relaxed length (Å)	length (Å)	force on H, away from its neighbour (meV/Å)	energy above the relaxed shape (meV)
COC(=O)C/N=C\B(O)O	O10–H18	0.958	1.245	-5941	1179